## Heats of reaction, computed (gas phase, 298.15 K, ±0.8 kcal/mol)

reaction: type, reaction enthalpy (kcal/mol), Gibbs energy of reaction (kcal/mol)
- CC(=O)NC1CCCC(CO)O1 + ClCl (chlorine) = CC(=O)NC1CCC(Cl)C(CO)O1 + Cl (hydrogen chloride): chlorination of a saturated carbon, -28.5, -28.3